Calculated conformers of OC[C@H]1CC[C@@]2(NO)N[C@@H]2C1 (isolated molecules, atoms numbered as in the SMILES, hydrogens last, ±0.4 kJ/mol)

{"conformer": "1", "shape": "H12-O1-C2-C3 -176°; O1-C2-C3-C4 -65°; C5-C6-N7-O8 -174°; C6-N7-O8-H21 -28°; hydrogen bond O8-H···N9 1.94 Å", "relative_energy_kj_per_mol": 0.0}
{"conformer": "2", "shape": "H12-O1-C2-C3 -57°; O1-C2-C3-C4 176°; C5-C6-N7-O8 -173°; C6-N7-O8-H21 -29°; hydrogen bond O8-H···N9 1.95 Å", "relative_energy_kj_per_mol": 2.7}
{"conformer": "3", "shape": "H12-O1-C2-C3 177°; O1-C2-C3-C4 59°; C5-C6-N7-O8 -174°; C6-N7-O8-H21 -29°; hydrogen bond O8-H···N9 1.94 Å", "relative_energy_kj_per_mol": 2.9}
{"conformer": "4", "shape": "H12-O1-C2-C3 78°; O1-C2-C3-C4 -67°; C5-C6-N7-O8 -174°; C6-N7-O8-H21 -28°; hydrogen bond O8-H···N9 1.94 Å", "relative_energy_kj_per_mol": 2.9}
{"conformer": "5", "shape": "H12-O1-C2-C3 -69°; O1-C2-C3-C4 61°; C5-C6-N7-O8 -173°; C6-N7-O8-H21 -29°; hydrogen bond O8-H···N9 1.95 Å", "relative_energy_kj_per_mol": 4.7}